## Geometry, calculated (isolated molecules, Å, at the energy minimum)

30
C9H17NO2S
C -0.967 0.992 -0.586
H 1.682 0.096 4.361
S 1.724 -0.536 2.147
H 1.158 -1.594 -0.428
H -0.848 -0.666 0.791
H -0.646 0.977 -2.691
C -0.437 0.341 0.691
C 1.087 0.066 -1.823
O 3.157 -0.481 2.081
H -1.473 -1.208 -3.003
H -0.841 -1.785 -1.472
C -2.619 -0.537 -1.243
H -3.472 -0.509 -1.918
C 1.083 0.240 0.671
H -0.736 2.059 -0.567
H 0.136 0.498 3.570
N -2.418 0.804 -0.650
O 1.066 -1.802 2.313
C -0.418 0.316 -1.850
H -0.798 0.920 1.541
H 1.606 1.021 -1.942
H 2.644 -0.663 -0.514
C 1.558 -0.583 -0.526
H 1.589 1.523 3.297
C -1.307 -0.931 -1.964
H -2.854 -1.250 -0.454
C 1.216 0.517 3.473
H -2.799 1.496 -1.282
H 1.547 1.231 0.647
H 1.380 -0.555 -2.672

Structure: CS(=O)(=O)[C@H]1CC[C@H]2CCN[C@H]2C1

30
C9H17NO2S
H -2.241 -0.080 0.225
H 3.955 2.224 -0.821
H -1.375 -3.761 0.236
C -1.943 -1.932 -0.814
O 2.243 0.022 -1.102
C 0.617 1.299 0.575
H -1.163 2.172 -0.175
H -2.946 -1.895 -1.233
H -1.271 -2.316 -1.585
H 2.950 3.143 0.332
H 2.359 2.824 -1.336
H 0.170 2.305 -1.298
H -0.477 -2.587 1.979
H -1.614 0.719 -2.059
H -0.055 -0.088 -1.899
H -2.855 -3.032 0.853
N -1.107 -2.007 1.443
O 3.031 0.496 1.202
C 2.940 2.445 -0.500
C -0.858 0.395 -1.341
C -1.866 -2.810 0.456
H 0.779 2.201 1.172
C -0.391 -0.991 0.682
H 0.834 -0.077 2.229
C 0.074 0.196 1.498
S 2.284 0.892 0.041
C -1.439 -0.576 -0.334
H -0.784 0.600 2.040
C -0.318 1.623 -0.600
H 0.467 -1.406 0.133

Structure: CS(=O)(=O)[C@H]1CC[C@H]2CCN[C@@H]2C1

37
C10H20BNO4S
H 3.106 -0.943 1.097
C -1.661 1.301 -2.600
O 0.697 -2.913 2.712
H -1.959 -0.647 -1.804
H 1.552 1.544 -1.747
C -1.409 0.682 -0.169
H 2.942 -2.735 0.984
S 1.064 -1.723 1.997
H -1.544 -2.380 1.495
H -1.445 0.051 1.885
H -3.207 0.499 -1.333
C -1.815 -0.306 0.925
H 0.495 -2.749 0.043
N -0.223 1.133 -2.757
H 0.223 2.637 -1.330
H 1.771 -0.654 -0.634
B 0.851 1.463 0.869
H -1.764 -2.136 -0.223
O 2.226 1.424 0.871
H 0.105 1.654 -3.558
H 2.631 1.902 1.596
O 0.113 2.263 1.691
C 0.222 -1.759 0.418
C -1.291 -1.718 0.667
O 0.859 -0.443 2.630
H 0.345 -1.025 -1.565
H -2.904 -0.345 0.991
C 2.781 -1.851 1.595
C 0.681 -0.693 -0.581
H -2.151 1.049 -3.541
H -1.926 2.341 -2.350
C 0.127 0.720 -0.336
H 3.283 -1.964 2.554
H -1.723 1.680 0.150
C -2.131 0.383 -1.487
H 0.600 2.668 2.409
C 0.477 1.590 -1.564

Structure: CS(=O)(=O)[C@H]1CC[C@@H]2CCNC[C@]2(B(O)O)C1